Heats of reaction, computed (gas phase, 298.15 K, machine-learned potential, ±0.6 kcal/mol):

reaction,reaction enthalpy (kcal/mol),ΔG (kcal/mol)
CCNC(=O)NCC=O + O (water) -> CCNC(=O)O + NCC=O,3.5,1.5
CCNC(=O)NCC=O + C (methane) -> C=O (formaldehyde) + CCNC(=O)NCC,11.5,10.0
CCNC(=O)NCN + C (methane) -> CC (ethane) + CNC(=O)NCN,4.4,2.9
CCNC(=O)NCN + ClCl (chlorine) -> CCNC(=O)NC(N)Cl + Cl (hydrogen chloride),-32.9,-32.4
CNC(=O)NCC(C)=O + O (water) -> CNC(=O)NCC(C)(O)O,-8.0,4.9
CNC(=O)NCC(C)=O + O (water) -> CC(=O)CNC(=O)O + CN (methylamine),4.1,3.2
CNC(=O)NCCN + C (methane) -> CCN (ethylamine) + CNC(=O)NC,6.5,3.8
CNC(=O)NCCN + O (water) -> CN (methylamine) + NCCNC(=O)O,3.6,1.9
CNC(=O)NCCO + O (water) -> CNC(=O)O + NCCO (ethanolamine),3.2,1.5
CNC(=O)NCCO + ClCl (chlorine) -> CNC(=O)NC(Cl)CO + Cl (hydrogen chloride),-32.9,-32.9
CNC(=O)NCF + O (water) -> CN (methylamine) + O=C(O)NCF,4.4,3.5
CNC(=O)NCF + ClCl (chlorine) -> O=C(NCF)NCCl + Cl (hydrogen chloride),-30.1,-29.5
CNC(=O)NCN(C)C + O (water) -> CN(C)CN + CNC(=O)O,3.0,1.3
CNC(=O)NCN(C)C + O (water) -> CN (methylamine) + CN(C)CNC(=O)O,3.6,2.7
COCNC(=O)NCF + ClCl (chlorine) -> COCNC(=O)NC(F)Cl + Cl (hydrogen chloride),-29.2,-28.7
COCNC(=O)NCF + O (water) -> COCNC(=O)O + NCF,0.0,-1.3
CSCNC(=O)NCF + ClCl (chlorine) -> CSCNC(=O)NC(F)Cl + Cl (hydrogen chloride),-29.0,-28.4
CSCNC(=O)NCF + O (water) -> CSCN + O=C(O)NCF,3.8,2.3
CSCNC(=O)NCO + ClCl (chlorine) -> O=C(NCO)NCSCCl + Cl (hydrogen chloride),-26.5,-25.4
CSCNC(=O)NCO + O (water) -> CSCNC(=O)O + NCO,4.8,2.9
CSCNC(=O)NCS + ClCl (chlorine) -> O=C(NCS)NCSCCl + Cl (hydrogen chloride),-25.7,-24.9
CSCNC(=O)NCS + ClCl (chlorine) -> CSCNC(=O)NC(S)Cl + Cl (hydrogen chloride),-27.2,-26.6
N#CCNC(=O)NCF + C (methane) -> C#N (hydrogen cyanide) + CCNC(=O)NCF,4.6,4.2
N#CCNC(=O)NCF + O (water) -> NC(=O)CNC(=O)NCF,-23.0,-11.1